Conformers (computed, gas phase, atoms numbered as in the SMILES, hydrogens last, from a machine-learned potential, ±0.4 kJ/mol)

Cc1ccc(C=O)c(/N=C\[C@H]2[C@H](F)CN[C@H]3OCC[C@]32F)n1:

conformer: shape, relative energy (kJ/mol)
- 1: C4-C5-C6-O7 -2°; C5-C8-N9-C10 -114°; N9-C10-C11-C12 98°; C10 on C11 equatorial; F13 on C12 equatorial; O17 on C16 equatorial; C19 on C20 axial; F21 on C20 equatorial, 0.00
- 2: C4-C5-C6-O7 -3°; C5-C8-N9-C10 -118°; N9-C10-C11-C12 95°; C10 on C11 equatorial; F13 on C12 equatorial; O17 on C16 equatorial; C19 on C20 axial; F21 on C20 equatorial, 0.09
- 3: C4-C5-C6-O7 169°; C5-C8-N9-C10 114°; N9-C10-C11-C12 153°; C10 on C11 equatorial; F13 on C12 equatorial; O17 on C16 equatorial; C19 on C20 axial; F21 on C20 equatorial, 3.08
- 4: C4-C5-C6-O7 -5°; C5-C8-N9-C10 -125°; N9-C10-C11-C12 118°; C10 on C11 axial; F13 on C12 axial; O17 on C16 axial; C19 on C20 equatorial; F21 on C20 axial, 8.54
- 5: C4-C5-C6-O7 168°; C5-C8-N9-C10 116°; N9-C10-C11-C12 154°; C10 on C11 equatorial; F13 on C12 equatorial; O17 on C16 equatorial; C19 on C20 axial; F21 on C20 equatorial, 10.85

Cc1ccc(CB(O)O)o1:

- 1: C4-C5-C6-B7 -126°; C5-C6-B7-O8 155°; C6-B7-O8-H18 178°; C6-B7-O9-H19 1°, 0.00
- 2: C4-C5-C6-B7 -95°; C5-C6-B7-O8 -161°; C6-B7-O8-H18 -178°; C6-B7-O9-H19 -2°, 3.77
- 3: C4-C5-C6-B7 -94°; C5-C6-B7-O8 -160°; C6-B7-O8-H18 3°; C6-B7-O9-H19 -2°, 13.24
- 4: C4-C5-C6-B7 -118°; C5-C6-B7-O8 -157°; C6-B7-O8-H18 -177°; C6-B7-O9-H19 179°, 24.50
- 5: C4-C5-C6-B7 95°; C5-C6-B7-O8 -99°; C6-B7-O8-H18 177°; C6-B7-O9-H19 -177°, 27.37